Bonds broken and formed, calculated (isolated molecules, 298.15 K, bond dissociation enthalpies in kJ/mol, machine-learned potential, ±2 kJ/mol)

C#CC1CC(C(=O)O)CO1 + F → C#CF + O=C(O)C1CCOC1; broken C-C in C#CC1CC(C(=O)O)CO1 495.3, F-H in F 570.3; formed C-F in C#CF 542.4, C-H in O=C(O)C1CCOC1 395.1; ΔH 1065.6 - 937.5 = 128.1 kJ/mol